Heats of reaction (computed, gas phase, 298.15 K, machine-learned potential, ±3 kJ/mol)

reaction: heat of reaction (kJ/mol), Gibbs energy of reaction (kJ/mol)
C=CC(F)OCC=CC1CO1 + BrBr -> FC(OCC=CC1CO1)C(Br)CBr: -115, -65
C=CC(F)OCC=CC1CO1 + ClCl -> C=CC(F)OCC=CC1OC1Cl + Cl: -130, -128
C=CC(F)OCC=CC1CO1 + Br -> FC(CCBr)OCC=CC1CO1: -77, -29
C=CC(F)OCC=CC1CO1 + O -> CC(O)C(F)OCC=CC1CO1: -58, -10